Geometry (calculated, isolated molecules, Å, at the energy minimum)

13
C3H7NOS
C -0.3504 1.9701 -0.0555
H -0.6134 2.3413 -1.0521
H -0.9966 2.4905 0.6585
C -0.0816 -1.7250 0.2742
H 1.9481 -2.4004 -0.7194
H 0.2535 -2.1565 1.2131
O 0.9942 2.2366 0.2282
H -1.6924 0.2019 -0.2114
H 1.4121 1.3738 0.3495
C -0.6624 0.5082 -0.0059
N 0.2597 -0.3200 0.2559
S 0.6851 -2.6192 -1.1000
H -1.1559 -1.9015 0.1648

Structure: OC/C=N/CS